Reaction enthalpies from bond strengths, calculated (isolated molecules, 298.15 K, bond dissociation enthalpies in kJ/mol, ±1.8 kJ/mol):

S=CCBr + N -> NCC=S + Br
Broken: C-Br in S=CCBr 207, N-H in N 449
Formed: C-N in NCC=S 282, Br-H in Br 365
ΔH = 656 - 647 = 9 kJ/mol

Fc1cccc(Br)n1 + [H][H] -> F + Brc1ccccn1
Broken: F-C in Fc1cccc(Br)n1 529, H-H in [H][H] 435
Formed: F-H in F 570, C-H in Brc1ccccn1 453
ΔH = 964 - 1023 = -59 kJ/mol